Calculated conformers (isolated molecules, atoms numbered as in the SMILES, hydrogens last, ±0.4 kJ/mol)

CC(C)/C=N/OC(=O)CCO:

| conformer | shape | energy above the lowest (kJ/mol) |
| --- | --- | --- |
| 1 | C1-C2-C4-N5 118°; C4-N5-O6-C7 178°; N5-O6-C7-O8 -180°; O6-C7-C9-C10 179°; C7-C9-C10-O11 63°; hydrogen bond O11-H···O8 2.17 Å | 0.0 |
| 2 | C1-C2-C4-N5 119°; C4-N5-O6-C7 -179°; N5-O6-C7-O8 -1°; O6-C7-C9-C10 171°; C7-C9-C10-O11 64°; hydrogen bond O11-H···O8 2.15 Å | 0.3 |
| 3 | C1-C2-C4-N5 123°; C4-N5-O6-C7 -179°; N5-O6-C7-O8 -179°; O6-C7-C9-C10 -177°; C7-C9-C10-O11 -63°; hydrogen bond O11-H···O8 2.16 Å | 0.5 |
| 4 | C1-C2-C4-N5 -3°; C4-N5-O6-C7 172°; N5-O6-C7-O8 -5°; O6-C7-C9-C10 170°; C7-C9-C10-O11 64°; hydrogen bond O11-H···O8 2.14 Å | 0.9 |
| 5 | C1-C2-C4-N5 0°; C4-N5-O6-C7 -169°; N5-O6-C7-O8 6°; O6-C7-C9-C10 -167°; C7-C9-C10-O11 -64°; hydrogen bond O11-H···O8 2.13 Å | 1.0 |

CC(C)/C=N\OC(=O)CCO:

| conformer | shape | energy above the lowest (kJ/mol) |
| --- | --- | --- |
| 1 | C1-C2-C4-N5 -120°; C4-N5-O6-C7 179°; N5-O6-C7-O8 179°; O6-C7-C9-C10 -177°; C7-C9-C10-O11 -63°; hydrogen bond O11-H···O8 2.17 Å | 0.0 |
| 2 | C1-C2-C4-N5 -81°; C4-N5-O6-C7 180°; N5-O6-C7-O8 1°; O6-C7-C9-C10 -177°; C7-C9-C10-O11 -62°; hydrogen bond O11-H···O8 2.18 Å | 1.8 |
| 3 | C1-C2-C4-N5 -150°; C4-N5-O6-C7 179°; N5-O6-C7-O8 2°; O6-C7-C9-C10 -173°; C7-C9-C10-O11 -63°; hydrogen bond O11-H···O8 2.15 Å | 1.9 |
| 4 | C1-C2-C4-N5 -102°; C4-N5-O6-C7 -172°; N5-O6-C7-O8 2°; O6-C7-C9-C10 177°; C7-C9-C10-O11 63°; hydrogen bond O11-H···O8 2.18 Å | 2.4 |
| 5 | C1-C2-C4-N5 64°; C4-N5-O6-C7 -180°; N5-O6-C7-O8 -180°; O6-C7-C9-C10 178°; C7-C9-C10-O11 63°; hydrogen bond O11-H···O8 2.17 Å | 6.5 |

CS/C=C/C=C/c1ccc(C)cc1:

| conformer | shape | energy above the lowest (kJ/mol) |
| --- | --- | --- |
| 1 | C1-S2-C3-C4 -152°; C3-C4-C5-C6 180°; C5-C6-C7-C8 2° | 0.0 |
| 2 | C1-S2-C3-C4 147°; C3-C4-C5-C6 179°; C5-C6-C7-C8 172° | 0.2 |
| 3 | C1-S2-C3-C4 147°; C3-C4-C5-C6 180°; C5-C6-C7-C8 -4° | 0.3 |

CS/C=C/C=C\c1ccc(C)cc1:

| conformer | shape | energy above the lowest (kJ/mol) |
| --- | --- | --- |
| 1 | C1-S2-C3-C4 0°; C3-C4-C5-C6 177°; C5-C6-C7-C8 -40° | 0.0 |
| 2 | C1-S2-C3-C4 0°; C3-C4-C5-C6 176°; C5-C6-C7-C8 -41° | 0.0 |
| 3 | C1-S2-C3-C4 -154°; C3-C4-C5-C6 174°; C5-C6-C7-C8 -39° | 7.5 |
| 4 | C1-S2-C3-C4 -156°; C3-C4-C5-C6 35°; C5-C6-C7-C8 -139° | 22.2 |
| 5 | C1-S2-C3-C4 -156°; C3-C4-C5-C6 -36°; C5-C6-C7-C8 -49° | 23.0 |

C[C@H](Cc1ccc(C#N)cc1)OC(=O)CC=O:

| conformer | shape | energy above the lowest (kJ/mol) |
| --- | --- | --- |
| 1 | C1-C2-C3-C4 73°; C2-C3-C4-C5 -106°; C1-C2-O12-C13 -158°; C2-O12-C13-O14 5°; O12-C13-C15-C16 83° | 0.0 |
| 2 | C1-C2-C3-C4 71°; C2-C3-C4-C5 -104°; C1-C2-O12-C13 -157°; C2-O12-C13-O14 0°; O12-C13-C15-C16 173° | 2.3 |
| 3 | C1-C2-C3-C4 179°; C2-C3-C4-C5 -79°; C1-C2-O12-C13 -84°; C2-O12-C13-O14 -4°; O12-C13-C15-C16 -82° | 2.3 |
| 4 | C1-C2-C3-C4 178°; C2-C3-C4-C5 -79°; C1-C2-O12-C13 -87°; C2-O12-C13-O14 1°; O12-C13-C15-C16 -177° | 3.0 |
| 5 | C1-C2-C3-C4 179°; C2-C3-C4-C5 -76°; C1-C2-O12-C13 -84°; C2-O12-C13-O14 1°; O12-C13-C15-C16 -25° | 5.1 |

CC#C[C@H]1O[C@H]1OC(F)(F)F:

| conformer | shape | energy above the lowest (kJ/mol) |
| --- | --- | --- |
| 1 | O5-C6-O7-C8 -94°; C6-O7-C8-F9 -64° | 0.0 |
| 2 | O5-C6-O7-C8 174°; C6-O7-C8-F9 -57° | 3.0 |